Calculated deprotonation enthalpies (gas phase, 298.15 K, ±1.9 kJ/mol)

NCOCC1CC1

ion formed     atom  deprotonation enthalpy (kJ/mol)
[NH-]COCC1CC1  N     1611

CC=CC(=O)OO

ion formed      atom  deprotonation enthalpy (kJ/mol)
CC=CC(=O)O[O-]  O     1492

C=CC(CCO)OC#N

ion formed        atom  deprotonation enthalpy (kJ/mol)
C=CC(CC[O-])OC#N  O     1511

CCC1COC(CO)C1

ion formed        atom  deprotonation enthalpy (kJ/mol)
CCC1COC(C[O-])C1  O     1568